**Effects of one substituent, computed (gas phase, 298.15 K, machine-learned potential, ±0.02 eV)**

**Bond dissociation enthalpy**

substituent	molecule	product	bond dissociation enthalpy (eV)
nitro	CC(=O)NCSC(=O)C[N+](=O)[O-]	CC(=O)NC[S] + O=[C]C[N+](=O)[O-]	3.375
oxiranyl	CC(=O)NCSC(=O)CC1CO1	CC(=O)NC[S] + O=[C]CC1CO1	3.386
acetoxy	CC(=O)NCSC(=O)COC(C)=O	CC(=O)NC[S] + CC(=O)OC[C]=O	3.409
4-chlorophenyl	CC(=O)NCSC(=O)Cc1ccc(Cl)cc1	CC(=O)NC[S] + O=[C]Cc1ccc(Cl)cc1	3.418
dihydroxyboryl	CC(=O)NCSC(=O)CB(O)O	CC(=O)NC[S] + O=[C]CB(O)O	3.432

substituent	molecule	product	bond dissociation enthalpy (eV)
methoxy	COCOC(=O)NCBr	COC[O] + O=[C]NCBr	4.235
tert-butyl	CC(C)(C)COC(=O)NCBr	CC(C)(C)C[O] + O=[C]NCBr	4.370
benzyl	O=C(NCBr)OCCc1ccccc1	O=[C]NCBr + [O]CCc1ccccc1	4.389
methyl	CCOC(=O)NCBr	CC[O] + O=[C]NCBr	4.410
acetamido	CC(=O)NCOC(=O)NCBr	CC(=O)NC[O] + O=[C]NCBr	4.464

**Hydrolysis of the C(=O)-O bond with O**

substituent	molecule	product	reaction enthalpy (eV)
methylsulfonyl	CS(=O)(=O)COC(=O)C(N)c1ccccc1	CS(=O)(=O)CO + NC(C(=O)O)c1ccccc1	0.031
bromo	NC(C(=O)OCBr)c1ccccc1	NC(C(=O)O)c1ccccc1 + OCBr	0.056
ethynyl	C#CCOC(=O)C(N)c1ccccc1	C#CCO + NC(C(=O)O)c1ccccc1	0.148
carbamoyl	NC(=O)COC(=O)C(N)c1ccccc1	NC(=O)CO + NC(C(=O)O)c1ccccc1	0.164
cyclopropyl	NC(C(=O)OCC1CC1)c1ccccc1	NC(C(=O)O)c1ccccc1 + OCC1CC1	0.222